# Bond strengths, computed (isolated molecules, 298.15 K, from a machine-learned potential, ±2 kJ/mol)

## CN(CCN)C(=O)CS

{"bond": "C-S", "radicals_formed": "[CH2]C(=O)N(C)CCN + sulfanyl radical, [SH]", "bond_dissociation_enthalpy_kj_per_mol": 298}
{"bond": "C-C", "radicals_formed": "[CH2]N(C)C(=O)CS + [CH2]N", "bond_dissociation_enthalpy_kj_per_mol": 317}
{"bond": "C-C", "radicals_formed": "CN([C]=O)CCN + [CH2]S", "bond_dissociation_enthalpy_kj_per_mol": 329}
{"bond": "C-H", "radicals_formed": "CN(CCN)C(=O)[CH]S + hydrogen atom, [H]", "bond_dissociation_enthalpy_kj_per_mol": 354}
{"bond": "C-N", "radicals_formed": "[CH2]CN(C)C(=O)CS + amino radical, [NH2]", "bond_dissociation_enthalpy_kj_per_mol": 364}
{"bond": "S-H", "radicals_formed": "CN(CCN)C(=O)C[S] + hydrogen atom, [H]", "bond_dissociation_enthalpy_kj_per_mol": 366}
{"bond": "C-N", "radicals_formed": "methyl radical, [CH3] + NCC[N]C(=O)CS", "bond_dissociation_enthalpy_kj_per_mol": 371}
{"bond": "C-H", "radicals_formed": "CN(C[CH]N)C(=O)CS + hydrogen atom, [H]", "bond_dissociation_enthalpy_kj_per_mol": 378}
{"bond": "C-N", "radicals_formed": "C[N]CCN + O=[C]CS", "bond_dissociation_enthalpy_kj_per_mol": 378}
{"bond": "C-N", "radicals_formed": "C[N]C(=O)CS + [CH2]CN", "bond_dissociation_enthalpy_kj_per_mol": 380}
{"bond": "C-H", "radicals_formed": "[CH2]N(CCN)C(=O)CS + hydrogen atom, [H]", "bond_dissociation_enthalpy_kj_per_mol": 386}
{"bond": "C-H", "radicals_formed": "CN([CH]CN)C(=O)CS + hydrogen atom, [H]", "bond_dissociation_enthalpy_kj_per_mol": 399}
{"bond": "N-H", "radicals_formed": "CN(CC[NH])C(=O)CS + hydrogen atom, [H]", "bond_dissociation_enthalpy_kj_per_mol": 417}

## CN(CCO)C(=O)CO

{"bond": "C-C", "radicals_formed": "[CH2]N(C)C(=O)CO + [CH2]O", "bond_dissociation_enthalpy_kj_per_mol": 337}
{"bond": "C-H", "radicals_formed": "CN(CCO)C(=O)[CH]O + hydrogen atom, [H]", "bond_dissociation_enthalpy_kj_per_mol": 354}
{"bond": "C-C", "radicals_formed": "CN([C]=O)CCO + [CH2]O", "bond_dissociation_enthalpy_kj_per_mol": 358}
{"bond": "C-N", "radicals_formed": "methyl radical, [CH3] + O=C(CO)[N]CCO", "bond_dissociation_enthalpy_kj_per_mol": 377}
{"bond": "C-H", "radicals_formed": "CN(C[CH]O)C(=O)CO + hydrogen atom, [H]", "bond_dissociation_enthalpy_kj_per_mol": 386}
{"bond": "C-O", "radicals_formed": "[CH2]C(=O)N(C)CCO + hydroxyl radical, [OH]", "bond_dissociation_enthalpy_kj_per_mol": 388}
{"bond": "C-N", "radicals_formed": "C[N]C(=O)CO + [CH2]CO", "bond_dissociation_enthalpy_kj_per_mol": 388}
{"bond": "C-H", "radicals_formed": "[CH2]N(CCO)C(=O)CO + hydrogen atom, [H]", "bond_dissociation_enthalpy_kj_per_mol": 388}
{"bond": "C-N", "radicals_formed": "C[N]CCO + O=[C]CO", "bond_dissociation_enthalpy_kj_per_mol": 390}
{"bond": "C-H", "radicals_formed": "CN([CH]CO)C(=O)CO + hydrogen atom, [H]", "bond_dissociation_enthalpy_kj_per_mol": 394}
{"bond": "C-O", "radicals_formed": "[CH2]CN(C)C(=O)CO + hydroxyl radical, [OH]", "bond_dissociation_enthalpy_kj_per_mol": 402}
{"bond": "O-H", "radicals_formed": "CN(CC[O])C(=O)CO + hydrogen atom, [H]", "bond_dissociation_enthalpy_kj_per_mol": 441}
{"bond": "O-H", "radicals_formed": "CN(CCO)C(=O)C[O] + hydrogen atom, [H]", "bond_dissociation_enthalpy_kj_per_mol": 456}

## CN(CCO)C(=O)CS

{"bond": "C-S", "radicals_formed": "[CH2]C(=O)N(C)CCO + sulfanyl radical, [SH]", "bond_dissociation_enthalpy_kj_per_mol": 294}
{"bond": "C-C", "radicals_formed": "CN([C]=O)CCO + [CH2]S", "bond_dissociation_enthalpy_kj_per_mol": 333}
{"bond": "C-C", "radicals_formed": "[CH2]N(C)C(=O)CS + [CH2]O", "bond_dissociation_enthalpy_kj_per_mol": 338}
{"bond": "C-H", "radicals_formed": "CN(CCO)C(=O)[CH]S + hydrogen atom, [H]", "bond_dissociation_enthalpy_kj_per_mol": 352}
{"bond": "S-H", "radicals_formed": "CN(CCO)C(=O)C[S] + hydrogen atom, [H]", "bond_dissociation_enthalpy_kj_per_mol": 367}
{"bond": "C-N", "radicals_formed": "methyl radical, [CH3] + O=C(CS)[N]CCO", "bond_dissociation_enthalpy_kj_per_mol": 370}
{"bond": "C-N", "radicals_formed": "C[N]CCO + O=[C]CS", "bond_dissociation_enthalpy_kj_per_mol": 378}
{"bond": "C-N", "radicals_formed": "C[N]C(=O)CS + [CH2]CO", "bond_dissociation_enthalpy_kj_per_mol": 382}
{"bond": "C-H", "radicals_formed": "CN(C[CH]O)C(=O)CS + hydrogen atom, [H]", "bond_dissociation_enthalpy_kj_per_mol": 386}
{"bond": "C-H", "radicals_formed": "[CH2]N(CCO)C(=O)CS + hydrogen atom, [H]", "bond_dissociation_enthalpy_kj_per_mol": 389}
{"bond": "C-H", "radicals_formed": "CN([CH]CO)C(=O)CS + hydrogen atom, [H]", "bond_dissociation_enthalpy_kj_per_mol": 393}
{"bond": "C-O", "radicals_formed": "[CH2]CN(C)C(=O)CS + hydroxyl radical, [OH]", "bond_dissociation_enthalpy_kj_per_mol": 402}
{"bond": "O-H", "radicals_formed": "CN(CC[O])C(=O)CS + hydrogen atom, [H]", "bond_dissociation_enthalpy_kj_per_mol": 444}

## CN(CCl)C(=O)CO

{"bond": "C-Cl", "radicals_formed": "[CH2]N(C)C(=O)CO + chlorine atom, [Cl]", "bond_dissociation_enthalpy_kj_per_mol": 325}
{"bond": "C-H", "radicals_formed": "CN(CCl)C(=O)[CH]O + hydrogen atom, [H]", "bond_dissociation_enthalpy_kj_per_mol": 354}
{"bond": "C-C", "radicals_formed": "CN([C]=O)CCl + [CH2]O", "bond_dissociation_enthalpy_kj_per_mol": 357}
{"bond": "C-N", "radicals_formed": "C[N]C(=O)CO + [CH2]Cl", "bond_dissociation_enthalpy_kj_per_mol": 379}
{"bond": "C-O", "radicals_formed": "[CH2]C(=O)N(C)CCl + hydroxyl radical, [OH]", "bond_dissociation_enthalpy_kj_per_mol": 387}
{"bond": "C-N", "radicals_formed": "methyl radical, [CH3] + O=C(CO)[N]CCl", "bond_dissociation_enthalpy_kj_per_mol": 392}
{"bond": "C-N", "radicals_formed": "C[N]CCl + O=[C]CO", "bond_dissociation_enthalpy_kj_per_mol": 396}
{"bond": "C-H", "radicals_formed": "[CH2]N(CCl)C(=O)CO + hydrogen atom, [H]", "bond_dissociation_enthalpy_kj_per_mol": 399}
{"bond": "C-H", "radicals_formed": "CN([CH]Cl)C(=O)CO + hydrogen atom, [H]", "bond_dissociation_enthalpy_kj_per_mol": 400}
{"bond": "O-H", "radicals_formed": "CN(CCl)C(=O)C[O] + hydrogen atom, [H]", "bond_dissociation_enthalpy_kj_per_mol": 454}

## CN(CF)C(=O)CCN

{"bond": "C-C", "radicals_formed": "[CH2]C(=O)N(C)CF + [CH2]N", "bond_dissociation_enthalpy_kj_per_mol": 338}
{"bond": "C-N", "radicals_formed": "[CH2]CC(=O)N(C)CF + amino radical, [NH2]", "bond_dissociation_enthalpy_kj_per_mol": 365}
{"bond": "C-C", "radicals_formed": "CN([C]=O)CF + [CH2]CN", "bond_dissociation_enthalpy_kj_per_mol": 368}
{"bond": "C-N", "radicals_formed": "methyl radical, [CH3] + NCCC(=O)[N]CF", "bond_dissociation_enthalpy_kj_per_mol": 384}
{"bond": "C-H", "radicals_formed": "CN(CF)C(=O)C[CH]N + hydrogen atom, [H]", "bond_dissociation_enthalpy_kj_per_mol": 386}
{"bond": "C-N", "radicals_formed": "C[N]CF + NCC[C]=O", "bond_dissociation_enthalpy_kj_per_mol": 387}
{"bond": "C-H", "radicals_formed": "CN(CF)C(=O)[CH]CN + hydrogen atom, [H]", "bond_dissociation_enthalpy_kj_per_mol": 400}
{"bond": "C-N", "radicals_formed": "C[N]C(=O)CCN + [CH2]F", "bond_dissociation_enthalpy_kj_per_mol": 401}
{"bond": "C-H", "radicals_formed": "[CH2]N(CF)C(=O)CCN + hydrogen atom, [H]", "bond_dissociation_enthalpy_kj_per_mol": 402}
{"bond": "C-H", "radicals_formed": "CN([CH]F)C(=O)CCN + hydrogen atom, [H]", "bond_dissociation_enthalpy_kj_per_mol": 411}
{"bond": "N-H", "radicals_formed": "CN(CF)C(=O)CC[NH] + hydrogen atom, [H]", "bond_dissociation_enthalpy_kj_per_mol": 421}
{"bond": "C-F", "radicals_formed": "[CH2]N(C)C(=O)CCN + fluorine atom, [F]", "bond_dissociation_enthalpy_kj_per_mol": 453}

## CN(CF)C(=O)CCl

{"bond": "C-Cl", "radicals_formed": "[CH2]C(=O)N(C)CF + chlorine atom, [Cl]", "bond_dissociation_enthalpy_kj_per_mol": 326}
{"bond": "C-C", "radicals_formed": "CN([C]=O)CF + [CH2]Cl", "bond_dissociation_enthalpy_kj_per_mol": 341}
{"bond": "C-N", "radicals_formed": "C[N]CF + O=[C]CCl", "bond_dissociation_enthalpy_kj_per_mol": 383}
{"bond": "C-N", "radicals_formed": "methyl radical, [CH3] + O=C(CCl)[N]CF", "bond_dissociation_enthalpy_kj_per_mol": 386}
{"bond": "C-H", "radicals_formed": "CN(CF)C(=O)[CH]Cl + hydrogen atom, [H]", "bond_dissociation_enthalpy_kj_per_mol": 398}
{"bond": "C-H", "radicals_formed": "[CH2]N(CF)C(=O)CCl + hydrogen atom, [H]", "bond_dissociation_enthalpy_kj_per_mol": 399}
{"bond": "C-N", "radicals_formed": "C[N]C(=O)CCl + [CH2]F", "bond_dissociation_enthalpy_kj_per_mol": 400}
{"bond": "C-H", "radicals_formed": "CN([CH]F)C(=O)CCl + hydrogen atom, [H]", "bond_dissociation_enthalpy_kj_per_mol": 418}
{"bond": "C-F", "radicals_formed": "[CH2]N(C)C(=O)CCl + fluorine atom, [F]", "bond_dissociation_enthalpy_kj_per_mol": 456}

## CN(CF)C(=O)CF

{"bond": "C-C", "radicals_formed": "CN([C]=O)CF + [CH2]F", "bond_dissociation_enthalpy_kj_per_mol": 352}
{"bond": "C-N", "radicals_formed": "C[N]CF + O=[C]CF", "bond_dissociation_enthalpy_kj_per_mol": 385}
{"bond": "C-N", "radicals_formed": "methyl radical, [CH3] + O=C(CF)[N]CF", "bond_dissociation_enthalpy_kj_per_mol": 388}
{"bond": "C-H", "radicals_formed": "CN(CF)C(=O)[CH]F + hydrogen atom, [H]", "bond_dissociation_enthalpy_kj_per_mol": 399}
{"bond": "C-N", "radicals_formed": "C[N]C(=O)CF + [CH2]F", "bond_dissociation_enthalpy_kj_per_mol": 401}
{"bond": "C-H", "radicals_formed": "[CH2]N(CF)C(=O)CF + hydrogen atom, [H]", "bond_dissociation_enthalpy_kj_per_mol": 403}
{"bond": "C-H", "radicals_formed": "CN([CH]F)C(=O)CF + hydrogen atom, [H]", "bond_dissociation_enthalpy_kj_per_mol": 417}
{"bond": "C-F", "radicals_formed": "[CH2]C(=O)N(C)CF + fluorine atom, [F]", "bond_dissociation_enthalpy_kj_per_mol": 440}
{"bond": "C-F", "radicals_formed": "[CH2]N(C)C(=O)CF + fluorine atom, [F]", "bond_dissociation_enthalpy_kj_per_mol": 457}

## CN(CF)C(=O)CN

{"bond": "C-C", "radicals_formed": "CN([C]=O)CF + [CH2]N", "bond_dissociation_enthalpy_kj_per_mol": 332}
{"bond": "C-H", "radicals_formed": "CN(CF)C(=O)[CH]N + hydrogen atom, [H]", "bond_dissociation_enthalpy_kj_per_mol": 338}
{"bond": "C-N", "radicals_formed": "[CH2]C(=O)N(C)CF + amino radical, [NH2]", "bond_dissociation_enthalpy_kj_per_mol": 347}
{"bond": "C-N", "radicals_formed": "C[N]CF + NC[C]=O", "bond_dissociation_enthalpy_kj_per_mol": 382}
{"bond": "C-N", "radicals_formed": "methyl radical, [CH3] + NCC(=O)[N]CF", "bond_dissociation_enthalpy_kj_per_mol": 384}
{"bond": "C-N", "radicals_formed": "C[N]C(=O)CN + [CH2]F", "bond_dissociation_enthalpy_kj_per_mol": 399}
{"bond": "C-H", "radicals_formed": "[CH2]N(CF)C(=O)CN + hydrogen atom, [H]", "bond_dissociation_enthalpy_kj_per_mol": 400}
{"bond": "C-H", "radicals_formed": "CN([CH]F)C(=O)CN + hydrogen atom, [H]", "bond_dissociation_enthalpy_kj_per_mol": 416}
{"bond": "N-H", "radicals_formed": "CN(CF)C(=O)C[NH] + hydrogen atom, [H]", "bond_dissociation_enthalpy_kj_per_mol": 420}
{"bond": "C-F", "radicals_formed": "[CH2]N(C)C(=O)CN + fluorine atom, [F]", "bond_dissociation_enthalpy_kj_per_mol": 454}